Calculated geometry and vibrations (isolated molecules, Å, at the energy minimum)

C=CC/C=C/C(=C)SC, C8H12S

21
C=CC/C=C/C(=C)SC C8H12S
C -3.686 0.004 -0.300
C -2.551 0.557 0.123
C -1.498 1.127 -0.783
C -0.216 0.357 -0.684
C 0.936 0.871 -0.239
C 2.206 0.152 -0.130
C 3.356 0.806 0.095
S 2.258 -1.601 -0.386
C 1.305 -2.170 1.039
H -4.410 -0.402 0.392
H -3.920 -0.052 -1.356
H -2.339 0.595 1.187
H -1.312 2.172 -0.525
H -1.866 1.101 -1.811
H -0.246 -0.683 -0.991
H 0.968 1.915 0.060
H 3.362 1.886 0.180
H 4.295 0.280 0.178
H 1.809 -1.901 1.964
H 0.298 -1.762 1.030
H 1.253 -3.253 0.957

Frequencies (harmonic, cm-1): 43, 54, 81, 111, 141, 170, 184, 213, 288, 354, 400, 421, 538, 559, 656, 675, 710, 732, 854, 898, 922, 938, 944, 979, 991, 993, 1004, 1021, 1072, 1141, 1228, 1264, 1290, 1318, 1326, 1336, 1355, 1428, 1456, 1473, 1481, 1495, 1627, 1687, 1700, 3029, 3052, 3077, 3134, 3141, 3143, 3146, 3149, 3151, 3156, 3236, 3247
Zero-point energy: 462 kJ/mol
Entropy at 298.15 K (vibrations below 60 cm^-1 counted as 60): 439.3 J/(mol K)
Rotational constants (GHz): 2.397, 0.653, 0.553

c1occ(C2CC2)c1C1CC1, C10H12O

23
c1occ(C2CC2)c1C1CC1 C10H12O
C 1.618 1.568 0.585
O 1.229 2.568 -0.253
C -0.003 2.222 -0.715
C -0.400 1.031 -0.203
C -1.656 0.301 -0.460
C -2.400 0.506 -1.748
C -1.683 -0.791 -1.499
C 0.675 0.597 0.658
C 0.723 -0.665 1.421
C 1.226 -1.915 0.744
C 2.047 -1.254 1.816
H 2.580 1.690 1.048
H -0.464 2.917 -1.392
H -2.268 0.118 0.414
H -1.969 1.181 -2.472
H -3.478 0.505 -1.713
H -2.275 -1.669 -1.293
H -0.767 -0.967 -2.043
H -0.090 -0.814 2.120
H 1.563 -1.811 -0.277
H 0.740 -2.849 0.979
H 2.938 -0.729 1.507
H 2.115 -1.741 2.775

Frequencies (harmonic, cm-1): 40, 43, 116, 144, 161, 215, 329, 334, 458, 534, 554, 613, 663, 694, 768, 794, 800, 812, 834, 835, 887, 897, 929, 936, 943, 1048, 1054, 1066, 1075, 1078, 1081, 1102, 1129, 1133, 1155, 1198, 1201, 1205, 1219, 1228, 1256, 1294, 1354, 1416, 1442, 1470, 1472, 1513, 1514, 1610, 1660, 3146, 3146, 3150, 3152, 3155, 3156, 3234, 3234, 3246, 3247, 3277, 3281
Zero-point energy: 513 kJ/mol
Entropy at 298.15 K (vibrations below 60 cm^-1 counted as 60): 413.5 J/(mol K)
Rotational constants (GHz): 1.524, 0.994, 0.646

NC(=O)/C=C\O/N=C/c1ccsn1, C7H7N3O2S

20
NC(=O)/C=C\O/N=C/c1ccsn1 C7H7N3O2S
N -1.392 1.273 3.118
C -2.652 1.350 2.618
O -3.591 1.753 3.284
C -2.863 0.922 1.215
C -1.981 0.466 0.324
O -0.651 0.314 0.602
N 0.026 -0.177 -0.523
C 1.268 -0.321 -0.262
C 2.154 -0.825 -1.304
C 1.774 -1.182 -2.626
C 2.867 -1.611 -3.322
S 4.235 -1.541 -2.312
N 3.437 -0.967 -1.003
H -1.254 1.568 4.066
H -0.621 0.952 2.566
H -3.887 1.000 0.885
H -2.249 0.181 -0.682
H 1.691 -0.084 0.708
H 0.769 -1.119 -3.008
H 2.919 -1.952 -4.342

Frequencies (harmonic, cm-1): 26, 33, 59, 60, 117, 131, 150, 191, 281, 294, 359, 366, 414, 484, 501, 557, 599, 657, 681, 722, 726, 771, 778, 826, 848, 855, 885, 913, 961, 965, 967, 1011, 1080, 1084, 1132, 1256, 1263, 1322, 1358, 1403, 1434, 1454, 1534, 1627, 1657, 1696, 1750, 3162, 3217, 3234, 3241, 3257, 3611, 3755
Zero-point energy: 369 kJ/mol
Entropy at 298.15 K (vibrations below 60 cm^-1 counted as 60): 478.8 J/(mol K)
Rotational constants (GHz): 3.363, 0.210, 0.198